**Calculated reaction enthalpies from bond strengths (isolated molecules, 298.15 K, bond dissociation enthalpies in kcal/mol, machine-learned potential, ±0.6 kcal/mol)**

C#CN1CC(N(C)C)CC1=O + chlorine (ClCl) -> hydrogen chloride (Cl) + C#CN1CC(N(C)CCl)CC1=O; broken H-C in C#CN1CC(N(C)C)CC1=O 92.8, Cl-Cl in chlorine (ClCl) 57.8; formed H-Cl in hydrogen chloride (Cl) 103.0, C-Cl in C#CN1CC(N(C)CCl)CC1=O 81.1; ΔH 150.6 - 184.1 = -33.5 kcal/mol